Reaction thermochemistry (calculated, gas phase, 298.15 K, ±3 kJ/mol)

reaction: type; reaction enthalpy (kJ/mol); ΔG (kJ/mol)
CC(=O)O + Nc1ccncc1 → CC(=O)Nc1ccncc1 + O: reverse of the hydrolysis of the C(=O)-N bond; 0.0; 4.6
CC + O=COc1cc(-c2ccccc2)ccn1 → CC(=O)Oc1cc(-c2ccccc2)ccn1 + C: reverse of the exchange of groups with methane; -41.1; -38.7
CC(=O)Oc1nccc(Br)c1Cl + Cl → CC(=O)Oc1cc(Br)ccn1 + ClCl: reverse of the chlorination of the aromatic ring; 108.6; 105.3
CC(=O)Oc1nccc(C#N)c1Cl + Cl → CC(=O)Oc1cc(C#N)ccn1 + ClCl: reverse of the chlorination of the aromatic ring; 108.3; 105.6
CC(=O)O + CC(C)(C)c1ccnc(O)c1 → CC(=O)Oc1cc(C(C)(C)C)ccn1 + O: reverse of the hydrolysis of the C(=O)-O bond; 29.7; 34.3
CC(=O)Oc1cc(C(O)C#N)ccn1 → CC(=O)Oc1cc(C=O)ccn1 + C#N: reverse of the addition of hydrogen cyanide to the carbonyl group; 42.7; -4.1
CC(=O)Oc1cc(CN)cc(Cl)n1 + Cl → CC(=O)Oc1cc(CN)ccn1 + ClCl: reverse of the chlorination of the aromatic ring; 127.0; 124.5
CC(=O)Oc1cc(CO)c([N+](=O)[O-])cn1 + O → CC(=O)Oc1cc(CO)ccn1 + O[N+](=O)[O-]: reverse of the nitration of the aromatic ring with nitric acid; 113.9; 104.2